Geometry and vibrations (calculated, gas phase, Å, at the energy minimum)

**O=C(C=C(O)O)CB(O)O, C4H7BO5**

Frequencies (harmonic, cm-1): 38, 72, 114, 179, 206, 254, 309, 376, 439, 444, 489, 496, 571, 610, 632, 741, 756, 762, 780, 825, 884, 986, 1004, 1035, 1074, 1111, 1122, 1166, 1202, 1248, 1315, 1380, 1402, 1456, 1462, 1526, 1622, 1723, 2578, 3031, 3126, 3260, 3701, 3792, 3852
Zero-point energy: 329.9 kJ/mol
Entropy at 298.15 K (vibrations below 60 cm^-1 counted as 60): 408.0 J/(mol K)
Rotational constants (GHz): 3.449, 0.610, 0.550

17
C4H7BO5
O 0.945 0.918 0.475
C -0.121 0.402 0.031
C -1.180 0.032 0.898
C -1.014 0.249 2.245
O -1.959 -0.077 3.114
O 0.059 0.779 2.757
C -0.237 0.168 -1.441
B 1.024 -0.585 -2.049
O 2.267 -0.436 -1.533
O 0.825 -1.373 -3.140
H -2.090 -0.407 0.532
H -1.642 0.159 3.994
H 0.660 0.957 1.939
H -1.169 -0.329 -1.697
H -0.250 1.155 -1.917
H 2.233 0.141 -0.757
H 1.649 -1.753 -3.453

**O=C(C=C(O)O)CC1CC1, C7H10O3**

Frequencies (harmonic, cm-1): 34, 72, 98, 192, 204, 229, 315, 368, 416, 443, 492, 560, 631, 737, 761, 771, 805, 812, 825, 879, 966, 976, 1010, 1034, 1056, 1084, 1115, 1126, 1140, 1159, 1198, 1207, 1238, 1246, 1296, 1335, 1390, 1422, 1478, 1490, 1521, 1530, 1643, 1726, 2397, 3049, 3101, 3144, 3151, 3162, 3231, 3247, 3256, 3793
Zero-point energy: 428.1 kJ/mol
Entropy at 298.15 K (vibrations below 60 cm^-1 counted as 60): 406.1 J/(mol K)
Rotational constants (GHz): 2.771, 0.743, 0.710

20
C7H10O3
O 1.169 -1.264 -0.370
C 0.927 -0.102 0.046
C 0.977 1.026 -0.816
C 1.295 0.801 -2.134
O 1.556 -0.382 -2.607
O 1.355 1.796 -3.011
C 0.552 0.089 1.490
C -0.906 -0.220 1.780
C -1.983 -0.022 0.751
C -1.593 -1.411 1.183
H 0.768 2.022 -0.470
H 1.452 -1.003 -1.776
H 1.594 1.415 -3.864
H 1.184 -0.575 2.082
H 0.765 1.118 1.780
H -1.187 0.018 2.797
H -2.932 0.369 1.084
H -1.685 0.293 -0.238
H -2.280 -1.959 1.809
H -1.027 -2.007 0.483